Conformers, calculated (isolated molecules, atoms numbered as in the SMILES, hydrogens last, ±0.4 kJ/mol)

NCC(=O)Oc1ccccc1:

{"conformer": "1", "shape": "H12-N1-C2-C3 58°; N1-C2-C3-O4 1°; C2-C3-O5-C6 -179°; C3-O5-C6-C7 -118°", "delta_e_kj_per_mol": 0.0}
{"conformer": "2", "shape": "H12-N1-C2-C3 -57°; N1-C2-C3-O4 1°; C2-C3-O5-C6 -180°; C3-O5-C6-C7 77°", "delta_e_kj_per_mol": 0.3}
{"conformer": "3", "shape": "H12-N1-C2-C3 -158°; N1-C2-C3-O4 20°; C2-C3-O5-C6 -177°; C3-O5-C6-C7 122°", "delta_e_kj_per_mol": 5.0}
{"conformer": "4", "shape": "H12-N1-C2-C3 56°; N1-C2-C3-O4 145°; C2-C3-O5-C6 -179°; C3-O5-C6-C7 119°", "delta_e_kj_per_mol": 7.3}
{"conformer": "5", "shape": "H12-N1-C2-C3 61°; N1-C2-C3-O4 140°; C2-C3-O5-C6 180°; C3-O5-C6-C7 -76°", "delta_e_kj_per_mol": 10.5}

NCC(=O)c1ccc([N+](=O)[O-])cc1:

{"conformer": "1", "shape": "H14-N1-C2-C3 57°; N1-C2-C3-O4 -1°; C2-C3-C5-C6 0°; C7-C8-N9-O10 -2°", "delta_e_kj_per_mol": 0.0}
{"conformer": "2", "shape": "H14-N1-C2-C3 -146°; N1-C2-C3-O4 11°; C2-C3-C5-C6 176°; C7-C8-N9-O10 178°", "delta_e_kj_per_mol": 3.1}
{"conformer": "3", "shape": "H14-N1-C2-C3 -68°; N1-C2-C3-O4 109°; C2-C3-C5-C6 8°; C7-C8-N9-O10 -179°", "delta_e_kj_per_mol": 8.1}